Vibrations (computed, isolated molecules, harmonic):

**C[C@H]1C[C@H](O)[C@H]2CCO[C@H]3CCOC[C@]132, C12H20O3**

Harmonic vibrations (cm^-1): 80, 101, 116, 165, 199, 228, 240, 257, 269, 275, 301, 315, 350, 374, 402, 442, 470, 488, 501, 527, 583, 590, 617, 690, 785, 844, 860, 880, 889, 925, 936, 946, 950, 962, 986, 1024, 1034, 1065, 1070, 1093, 1107, 1116, 1134, 1146, 1151, 1164, 1184, 1188, 1206, 1228, 1245, 1260, 1267, 1277, 1290, 1307, 1311, 1326, 1340, 1349, 1360, 1365, 1367, 1375, 1395, 1407, 1415, 1418, 1425, 1427, 1438, 1481, 1484, 1493, 1502, 1505, 1506, 1521, 1525, 2955, 2970, 2979, 2994, 3009, 3009, 3013, 3032, 3037, 3054, 3058, 3083, 3103, 3104, 3105, 3108, 3110, 3118, 3120, 3838
Zero-point energy: 196.8 kcal/mol
Entropy at 298.15 K (vibrations below 60 cm^-1 counted as 60): 465.8 J/(mol K)
Rotational constants (GHz): 0.872, 0.608, 0.444

**C[C@H]1C[C@H](O)[C@H]2CCO[C@H]3CCOC[C@@]132, C12H20O3**

Harmonic vibrations (cm^-1): 50, 138, 152, 161, 180, 237, 238, 265, 279, 293, 323, 334, 359, 388, 416, 436, 444, 459, 506, 551, 576, 634, 671, 724, 746, 842, 852, 882, 899, 904, 917, 938, 972, 984, 1013, 1022, 1038, 1043, 1052, 1083, 1086, 1113, 1130, 1141, 1153, 1166, 1172, 1187, 1210, 1230, 1234, 1240, 1260, 1276, 1296, 1299, 1315, 1329, 1330, 1350, 1355, 1371, 1376, 1385, 1390, 1404, 1413, 1417, 1421, 1430, 1436, 1484, 1487, 1491, 1501, 1504, 1507, 1511, 1513, 2904, 2974, 2977, 2980, 3015, 3040, 3042, 3043, 3046, 3059, 3064, 3088, 3091, 3106, 3109, 3118, 3124, 3144, 3150, 3839
Zero-point energy: 197.0 kcal/mol
Entropy at 298.15 K (vibrations below 60 cm^-1 counted as 60): 461.5 J/(mol K)
Rotational constants (GHz): 0.804, 0.637, 0.498

**C[C@H]1C[C@H](O)[C@@H]2CCO[C@H]3CCOC[C@@]123, C12H20O3**

Harmonic vibrations (cm^-1): 74, 96, 148, 162, 172, 222, 242, 269, 276, 284, 301, 351, 367, 402, 436, 455, 469, 491, 511, 525, 562, 606, 668, 697, 720, 839, 858, 876, 893, 903, 919, 934, 951, 986, 1002, 1017, 1038, 1051, 1062, 1069, 1097, 1123, 1132, 1142, 1148, 1162, 1183, 1186, 1208, 1229, 1240, 1256, 1273, 1280, 1294, 1306, 1328, 1332, 1339, 1348, 1361, 1368, 1369, 1392, 1396, 1400, 1404, 1414, 1416, 1425, 1439, 1487, 1489, 1498, 1502, 1505, 1512, 1519, 1521, 2979, 2995, 3013, 3026, 3027, 3032, 3048, 3053, 3055, 3057, 3064, 3097, 3101, 3103, 3104, 3107, 3107, 3111, 3114, 3841
Zero-point energy: 197.2 kcal/mol
Entropy at 298.15 K (vibrations below 60 cm^-1 counted as 60): 463.4 J/(mol K)
Rotational constants (GHz): 0.810, 0.576, 0.506